**Bond lengths and angles (calculated, isolated molecules, atoms numbered as in the SMILES, hydrogens last)**

C=C[C@H](N/C=C\P(C)C)P(C)C

| bond | length (Å) |
| --- | --- |
| C1=C2 | 1.333 |
| C2-C3 | 1.504 |
| C3-N4 | 1.446 |
| N4-C5 | 1.379 |
| C5=C6 | 1.348 |
| C6-P7 | 1.801 |
| P7-C8 | 1.838 |
| P7-C9 | 1.836 |
| C3-P10 | 1.872 |
| P10-C11 | 1.833 |
| P10-C12 | 1.837 |

| angle | value (degrees) |
| --- | --- |
| C1-C2-C3 | 124.8 |
| C2-C3-N4 | 114.7 |
| C2-C3-P10 | 108.4 |
| N4-C3-P10 | 113.6 |
| C3-N4-C5 | 119.2 |
| N4-C5-C6 | 126.2 |
| C5-C6-P7 | 122.2 |
| C6-P7-C8 | 100.8 |
| C6-P7-C9 | 100.1 |
| C8-P7-C9 | 99.0 |
| C3-P10-C11 | 99.6 |
| C3-P10-C12 | 99.8 |
| C11-P10-C12 | 99.7 |

O=S(=O)(C#C[C@H]1CCCSC1)N[C@H]1CC[C@H]2CCCCN[C@H]2C1

| bond | length (Å) |
| --- | --- |
| O1=S2 | 1.421 |
| S2=O3 | 1.420 |
| S2-C4 | 1.715 |
| C4#C5 | 1.210 |
| C5-C6 | 1.461 |
| C6-C7 | 1.536 |
| C7-C8 | 1.524 |
| C8-C9 | 1.521 |
| C9-S10 | 1.806 |
| S10-C11 | 1.802 |
| S2-N12 | 1.615 |
| N12-C13 | 1.470 |
| C13-C14 | 1.522 |
| C14-C15 | 1.526 |
| C15-C16 | 1.533 |
| C16-C17 | 1.531 |
| C17-C18 | 1.537 |
| C18-C19 | 1.526 |
| C19-C20 | 1.551 |
| C20-N21 | 1.458 |
| N21-C22 | 1.457 |
| C22-C23 | 1.524 |
| C11-C6 | 1.533 |
| C23-C13 | 1.520 |
| C22-C16 | 1.532 |

| angle | value (degrees) |
| --- | --- |
| O1-S2-O3 | 122.2 |
| O1-S2-C4 | 106.0 |
| O1-S2-N12 | 107.9 |
| O3-S2-C4 | 108.1 |
| O3-S2-N12 | 107.0 |
| C4-S2-N12 | 104.3 |
| S2-C4-C5 | 174.7 |
| C4-C5-C6 | 177.5 |
| C5-C6-C7 | 109.6 |
| C5-C6-C11 | 109.7 |
| C7-C6-C11 | 111.6 |
| C6-C7-C8 | 112.8 |
| C7-C8-C9 | 112.4 |
| C8-C9-S10 | 112.3 |